Conformers of N#C/C=C(/O)CF (calculated, isolated molecules, atoms numbered as in the SMILES, hydrogens last, ±0.1 kcal/mol):

conformer: shape | ΔE (kcal/mol)
- 1: C3-C4-O5-H9 179°; C3-C4-C6-F7 -179° | 0.00
- 2: C3-C4-O5-H9 5°; C3-C4-C6-F7 -119° | 2.18
- 3: C3-C4-O5-H9 1°; C3-C4-C6-F7 1° | 3.84
- 4: C3-C4-O5-H9 178°; C3-C4-C6-F7 -1° | 5.96